Geometry, calculated (isolated molecules, Å, at the energy minimum)

41
C14H19NO6S
H 5.1768 2.4915 -0.1279
C 0.2429 1.5255 0.8169
C -1.6931 -2.9906 1.9093
H 5.0453 3.4942 1.3446
H -0.8142 -4.5292 0.0119
O -2.1291 0.3076 -2.5993
C 0.3487 -1.2165 -0.3956
H -1.2679 -1.4711 -3.6694
H 1.0025 3.3856 -0.1194
H 1.5902 -1.8189 1.3441
H 0.0587 2.3412 -1.9568
O -1.8584 3.0724 -0.9484
H -3.7320 2.2807 0.5539
C 2.5985 1.9560 -0.0622
H 1.2507 -0.8617 -0.8789
H -0.2696 2.1207 1.5676
C 0.2512 -2.6991 -0.1929
C -3.0582 1.4590 0.3323
H -1.1760 -3.9174 2.1708
N 0.4466 1.6632 -1.3095
O -0.8774 -1.5319 -2.7874
O -2.0813 -3.0117 0.5644
C -0.6021 1.1227 -0.4269
H -2.5854 -2.8771 2.5192
H -3.5760 0.7307 -0.2922
C -1.8678 1.9803 -0.4258
C -1.3564 -0.4760 -2.1064
O 3.2720 2.9311 0.5698
H -1.4266 -3.4814 -1.2800
H -1.6908 -0.7119 -0.0534
S -0.6264 -1.5768 2.2907
H 4.7449 1.7344 1.4128
C -0.8625 -0.3697 -0.6789
H -2.7503 0.9556 1.2493
O 3.0997 0.9216 -0.4188
C 1.1350 2.3069 -0.1779
H 1.0942 -3.2653 -0.5683
C -1.0327 -3.4925 -0.2669
C 0.5706 -1.8105 0.9856
H 0.7535 0.6925 1.2869
C 4.6522 2.6359 0.8127
SMILES: COC(=O)[C@@H]1C[C@](C(C)=O)([C@@H](C(=O)O)[C@@H]2[C@@H]3COCS[C@@H]32)N1